## Calculated conformers (gas phase, atoms numbered as in the SMILES, hydrogens last, from a machine-learned potential, ±0.1 kcal/mol)

### Nc1ccc(CC(=O)OC(=O)CC(F)(F)F)cc1

| conformer | shape | energy above the lowest (kcal/mol) |
| --- | --- | --- |
| 1 | H19-N1-C2-C3 26°; C4-C5-C6-C7 -61°; C5-C6-C7-O8 138°; C6-C7-O9-C10 -42°; C7-O9-C10-O11 -29° | 0.00 |
| 2 | H19-N1-C2-C3 -26°; C4-C5-C6-C7 -118°; C5-C6-C7-O8 -144°; C6-C7-O9-C10 47°; C7-O9-C10-O11 26° | 1.27 |
| 3 | H19-N1-C2-C3 -157°; C4-C5-C6-C7 -91°; C5-C6-C7-O8 -100°; C6-C7-O9-C10 -159°; C7-O9-C10-O11 -146° | 1.61 |
| 4 | H19-N1-C2-C3 -26°; C4-C5-C6-C7 -116°; C5-C6-C7-O8 -136°; C6-C7-O9-C10 47°; C7-O9-C10-O11 18° | 1.71 |
| 5 | H19-N1-C2-C3 156°; C4-C5-C6-C7 -90°; C5-C6-C7-O8 7°; C6-C7-O9-C10 168°; C7-O9-C10-O11 134° | 1.98 |

### Nc1ccc(CC(=O)OC(=O)CC2CCC2)cc1

| conformer | shape | energy above the lowest (kcal/mol) |
| --- | --- | --- |
| 1 | H19-N1-C2-C3 -158°; C4-C5-C6-C7 -61°; C5-C6-C7-O8 133°; C6-C7-O9-C10 -41°; C7-O9-C10-O11 -20° | 0.00 |
| 2 | H19-N1-C2-C3 157°; C4-C5-C6-C7 58°; C5-C6-C7-O8 -135°; C6-C7-O9-C10 42°; C7-O9-C10-O11 23° | 0.51 |
| 3 | H19-N1-C2-C3 27°; C4-C5-C6-C7 47°; C5-C6-C7-O8 -127°; C6-C7-O9-C10 -129°; C7-O9-C10-O11 11° | 1.41 |
| 4 | H19-N1-C2-C3 -157°; C4-C5-C6-C7 -99°; C5-C6-C7-O8 -102°; C6-C7-O9-C10 -146°; C7-O9-C10-O11 -149° | 1.62 |
| 5 | H19-N1-C2-C3 27°; C4-C5-C6-C7 -93°; C5-C6-C7-O8 -103°; C6-C7-O9-C10 -168°; C7-O9-C10-O11 -119° | 2.22 |

### Nc1ccc(CC(=O)OC(=O)C[SiH3])cc1

| conformer | shape | energy above the lowest (kcal/mol) |
| --- | --- | --- |
| 1 | H16-N1-C2-C3 25°; C4-C5-C6-C7 -119°; C5-C6-C7-O8 -127°; C6-C7-O9-C10 42°; C7-O9-C10-O11 13° | 0.00 |
| 2 | H16-N1-C2-C3 26°; C4-C5-C6-C7 -114°; C5-C6-C7-O8 -132°; C6-C7-O9-C10 44°; C7-O9-C10-O11 22° | 1.45 |
| 3 | H16-N1-C2-C3 27°; C4-C5-C6-C7 50°; C5-C6-C7-O8 -134°; C6-C7-O9-C10 -124°; C7-O9-C10-O11 3° | 1.56 |
| 4 | H16-N1-C2-C3 -27°; C4-C5-C6-C7 -64°; C5-C6-C7-O8 137°; C6-C7-O9-C10 -44°; C7-O9-C10-O11 -25° | 1.74 |
| 5 | H16-N1-C2-C3 27°; C4-C5-C6-C7 80°; C5-C6-C7-O8 -100°; C6-C7-O9-C10 -156°; C7-O9-C10-O11 -141° | 2.72 |

### O=C(CB(O)O)OC(=O)CC(F)F

| conformer | shape | energy above the lowest (kcal/mol) |
| --- | --- | --- |
| 1 | O1-C2-C3-B4 -63°; C2-C3-B4-O5 -151°; C3-B4-O5-H16 -178°; C3-B4-O6-H17 -2°; O1-C2-O7-C8 127°; hydrogen bond O6-H···O1 2.19 Å | 0.00 |
| 2 | O1-C2-C3-B4 25°; C2-C3-B4-O5 -15°; C3-B4-O5-H16 2°; C3-B4-O6-H17 178°; O1-C2-O7-C8 -23°; hydrogen bond O5-H···O1 1.96 Å | 0.67 |
| 3 | O1-C2-C3-B4 -109°; C2-C3-B4-O5 -40°; C3-B4-O5-H16 -1°; C3-B4-O6-H17 178°; O1-C2-O7-C8 -101° | 2.00 |